Bonds broken and formed, computed (isolated molecules, 298.15 K, bond dissociation enthalpies in kJ/mol, ±3 kJ/mol)

COC(=O)c1cccc(C=CCCN)c1 + CCl (chloromethane) → C (methane) + COC(=O)c1cccc(C=CCC(N)Cl)c1; broken H-C in COC(=O)c1cccc(C=CCCN)c1 388, C-Cl in CCl (chloromethane) 350; formed H-C in C (methane) 438, C-Cl in COC(=O)c1cccc(C=CCC(N)Cl)c1 351; ΔH 738 - 789 = -51 kJ/mol